# Bond strengths of NCOCc1ccoc1, computed (isolated molecules, 298.15 K, ±2 kJ/mol)

bond	radicals formed	bond dissociation enthalpy (kJ/mol)
C-H	NCOCc1[c]coc1 + [H]	503.4
C-H	NCOCc1[c]occ1 + [H]	501.8
C-H	NCOCc1c[c]oc1 + [H]	500.6
C-C	[CH2]OCN + [c]1ccoc1	442.0
N-H	[NH]COCc1ccoc1 + [H]	427.8
C-H	N[CH]OCc1ccoc1 + [H]	396.6
C-N	[NH2] + [CH2]OCc1ccoc1	369.5
C-H	NCO[CH]c1ccoc1 + [H]	356.9
C-O	[CH2]N + [O]Cc1ccoc1	354.4
C-O	NC[O] + [CH2]c1ccoc1	307.0